# Computed bond lengths and angles (gas phase, atoms numbered as in the SMILES, hydrogens last)

## COC/C=C\[C@H](C=O)C1CC1

| bond | length (Å) |
| --- | --- |
| C1-O2 | 1.411 |
| O2-C3 | 1.416 |
| C3-C4 | 1.498 |
| C4=C5 | 1.336 |
| C5-C6 | 1.507 |
| C6-C7 | 1.518 |
| C7=O8 | 1.205 |
| C6-C9 | 1.504 |
| C9-C10 | 1.498 |
| C10-C11 | 1.506 |
| C11-C9 | 1.501 |
| C1-H12 | 1.093 |
| C1-H13 | 1.086 |
| C1-H14 | 1.096 |
| C3-H15 | 1.095 |
| C3-H16 | 1.090 |
| C4-H17 | 1.084 |
| C5-H18 | 1.085 |
| C6-H19 | 1.094 |
| C7-H20 | 1.106 |
| C9-H21 | 1.081 |
| C10-H22 | 1.081 |
| C10-H23 | 1.078 |
| C11-H24 | 1.081 |
| C11-H25 | 1.079 |

| angle | value (degrees) |
| --- | --- |
| C1-O2-C3 | 112.1 |
| O2-C3-C4 | 111.8 |
| C3-C4-C5 | 127.2 |
| C4-C5-C6 | 127.3 |
| C5-C6-C7 | 107.5 |
| C5-C6-C9 | 111.9 |
| C7-C6-C9 | 112.2 |
| C6-C7-O8 | 124.6 |
| C6-C9-C10 | 119.3 |
| C6-C9-C11 | 118.6 |
| C10-C9-C11 | 60.3 |
| C9-C10-C11 | 59.9 |
| C10-C11-C9 | 59.8 |

## COC/C=C/[C@H](C=O)C1CCC1

| bond | length (Å) |
| --- | --- |
| C1-O2 | 1.408 |
| O2-C3 | 1.404 |
| C3-C4 | 1.493 |
| C4=C5 | 1.332 |
| C5-C6 | 1.503 |
| C6-C7 | 1.515 |
| C7=O8 | 1.207 |
| C6-C9 | 1.515 |
| C9-C10 | 1.544 |
| C10-C11 | 1.545 |
| C11-C12 | 1.545 |
| C12-C9 | 1.544 |
| C1-H13 | 1.085 |
| C1-H14 | 1.094 |
| C1-H15 | 1.094 |
| C3-H16 | 1.099 |
| C3-H17 | 1.099 |
| C4-H18 | 1.085 |
| C5-H19 | 1.084 |
| C6-H20 | 1.097 |
| C7-H21 | 1.106 |
| C9-H22 | 1.091 |
| C10-H23 | 1.092 |
| C10-H24 | 1.086 |
| C11-H25 | 1.087 |
| C11-H26 | 1.089 |
| C12-H27 | 1.088 |
| C12-H28 | 1.091 |

| angle | value (degrees) |
| --- | --- |
| C1-O2-C3 | 111.4 |
| O2-C3-C4 | 110.5 |
| C3-C4-C5 | 124.5 |
| C4-C5-C6 | 124.1 |
| C5-C6-C7 | 108.2 |
| C5-C6-C9 | 112.0 |
| C7-C6-C9 | 112.0 |
| C6-C7-O8 | 124.5 |
| C6-C9-C10 | 119.0 |
| C6-C9-C12 | 118.0 |
| C10-C9-C12 | 88.4 |
| C9-C10-C11 | 88.2 |
| C10-C11-C12 | 88.3 |
| C11-C12-C9 | 88.2 |

## COC/C=C\[C@H](C=O)C1CCC1

| bond | length (Å) |
| --- | --- |
| C1-O2 | 1.410 |
| O2-C3 | 1.417 |
| C3-C4 | 1.499 |
| C4=C5 | 1.335 |
| C5-C6 | 1.503 |
| C6-C7 | 1.519 |
| C7=O8 | 1.207 |
| C6-C9 | 1.513 |
| C9-C10 | 1.544 |
| C10-C11 | 1.545 |
| C11-C12 | 1.545 |
| C12-C9 | 1.545 |
| C1-H13 | 1.094 |
| C1-H14 | 1.086 |
| C1-H15 | 1.095 |
| C3-H16 | 1.094 |
| C3-H17 | 1.099 |
| C4-H18 | 1.082 |
| C5-H19 | 1.085 |
| C6-H20 | 1.096 |
| C7-H21 | 1.102 |
| C9-H22 | 1.091 |
| C10-H23 | 1.086 |
| C10-H24 | 1.092 |
| C11-H25 | 1.089 |
| C11-H26 | 1.087 |
| C12-H27 | 1.088 |
| C12-H28 | 1.091 |

| angle | value (degrees) |
| --- | --- |
| C1-O2-C3 | 111.1 |
| O2-C3-C4 | 109.5 |
| C3-C4-C5 | 123.5 |
| C4-C5-C6 | 125.4 |
| C5-C6-C7 | 107.7 |
| C5-C6-C9 | 112.1 |
| C7-C6-C9 | 112.0 |
| C6-C7-O8 | 123.8 |
| C6-C9-C10 | 118.8 |
| C6-C9-C12 | 118.2 |
| C10-C9-C12 | 88.3 |
| C9-C10-C11 | 88.2 |
| C10-C11-C12 | 88.3 |
| C11-C12-C9 | 88.1 |

## COC/C=C\[C@H](C=O)P(C)C

| bond | length (Å) |
| --- | --- |
| C1-O2 | 1.409 |
| O2-C3 | 1.415 |
| C3-C4 | 1.492 |
| C4=C5 | 1.337 |
| C5-C6 | 1.489 |
| C6-C7 | 1.505 |
| C7=O8 | 1.208 |
| C6-P9 | 1.893 |
| P9-C10 | 1.831 |
| P9-C11 | 1.834 |
| C1-H12 | 1.095 |
| C1-H13 | 1.086 |
| C1-H14 | 1.094 |
| C3-H15 | 1.098 |
| C3-H16 | 1.095 |
| C4-H17 | 1.083 |
| C5-H18 | 1.082 |
| C6-H19 | 1.092 |
| C7-H20 | 1.104 |
| C10-H21 | 1.090 |
| C10-H22 | 1.090 |
| C10-H23 | 1.090 |
| C11-H24 | 1.089 |
| C11-H25 | 1.090 |
| C11-H26 | 1.090 |

| angle | value (degrees) |
| --- | --- |
| C1-O2-C3 | 111.2 |
| O2-C3-C4 | 108.3 |
| C3-C4-C5 | 126.6 |
| C4-C5-C6 | 127.0 |
| C5-C6-C7 | 113.1 |
| C5-C6-P9 | 114.8 |
| C7-C6-P9 | 103.6 |
| C6-C7-O8 | 124.4 |
| C6-P9-C10 | 99.9 |
| C6-P9-C11 | 100.0 |
| C10-P9-C11 | 99.9 |